Bonds broken and formed (computed, isolated molecules, 298.15 K, bond dissociation enthalpies in kcal/mol, machine-learned potential, ±0.6 kcal/mol):

NC1CCC(C(F)(F)F)C(N)C1 + C (methane) -> CC1CCC(N)CC1N + FC(F)F (fluoroform); broken C-C in NC1CCC(C(F)(F)F)C(N)C1 100.0, C-H in C (methane) 104.7; formed C-C in CC1CCC(N)CC1N 89.4, C-H in FC(F)F (fluoroform) 106.6; ΔH 204.7 - 196.0 = 8.7 kcal/mol